Conformers of NC(=O)[C@@H]1c2c(N)cccc2C[C@H]1/C=N/c1nnncc1O, computed (isolated molecules, atoms numbered as in the SMILES, hydrogens last, from a machine-learned potential, ±0.4 kJ/mol):

conformer,shape,energy above the lowest (kJ/mol)
1,H23-N1-C2-O3 10°; N1-C2-C4-C5 41°; C5-C6-N7-H26 161°; C12-C13-C14-N15 121°; C14-N15-C16-N17 36°; hydrogen bond O22-H···O3 1.98 Å,0.00
2,H23-N1-C2-O3 -169°; N1-C2-C4-C5 -61°; C5-C6-N7-H26 46°; C12-C13-C14-N15 118°; C14-N15-C16-N17 22°; hydrogen bond O22-H···N15 2.17 Å,2.44
3,H23-N1-C2-O3 5°; N1-C2-C4-C5 -170°; C5-C6-N7-H26 -48°; C12-C13-C14-N15 123°; C14-N15-C16-N17 -23°; hydrogen bond N1-H···N15 2.19 Å; hydrogen bond N7-H···O3 2.03 Å; hydrogen bond O22-H···N15 2.22 Å,5.82
4,H23-N1-C2-O3 8°; N1-C2-C4-C5 95°; C5-C6-N7-H26 -34°; C12-C13-C14-N15 -125°; C14-N15-C16-N17 -19°; hydrogen bond N7-H···O3 2.06 Å; hydrogen bond O22-H···N15 2.17 Å,9.52
5,H23-N1-C2-O3 2°; N1-C2-C4-C5 164°; C5-C6-N7-H26 -172°; C12-C13-C14-N15 -136°; C14-N15-C16-N17 24°; hydrogen bond N1-H···N15 2.21 Å; hydrogen bond N7-H···O3 1.93 Å; hydrogen bond O22-H···N15 2.21 Å,9.56